Distorted molecules, calculated positions (Å) and forces (kJ/mol/Å, ±0.9). Atoms in the order of the SMILES, hydrogens last

# O=[N+]([O-])C/C(Cc1ccccc1)=N/O

Energy above the relaxed shape: 70.0 kJ/mol

atom x y z Fx Fy Fz
O1 2.033 1.874 -3.217 -41.0 -52.5 33.0
N2 1.051 1.486 -2.593 -70.2 203.8 -26.2
O3 0.023 2.205 -2.426 142.6 -161.1 -1.5
C4 1.110 0.145 -1.943 154.8 -2.7 24.1
C5 1.599 0.279 -0.494 -33.8 -30.9 -154.4
C6 0.740 0.967 0.508 169.9 75.0 -9.2
C7 -0.449 0.180 0.772 -335.4 105.8 -106.4
C8 -1.699 0.580 0.192 -70.2 -395.5 253.8
C9 -2.880 -0.271 0.485 131.6 441.4 -273.6
C10 -2.755 -1.380 1.219 -69.1 -191.4 155.5
C11 -1.549 -1.760 1.818 61.5 264.2 -157.9
C12 -0.420 -0.913 1.583 -38.2 -290.2 117.7
N13 2.694 -0.341 -0.311 44.5 -8.1 18.4
O14 3.073 -0.284 1.022 -27.7 22.5 56.0
H15 1.831 -0.486 -2.523 -74.0 68.8 53.2
H16 0.122 -0.224 -1.960 -102.3 -47.0 -6.8
H17 0.500 1.935 0.084 -20.1 25.2 9.6
H18 1.329 1.102 1.411 -1.5 13.6 0.3
H19 -1.779 1.434 -0.385 -14.4 147.6 -106.6
H20 -3.843 0.097 0.033 97.8 -72.5 65.5
H21 -3.673 -1.939 1.413 39.0 -12.3 -1.2
H22 -1.513 -2.624 2.402 31.0 -102.1 80.4
H23 0.531 -1.242 2.000 -9.7 23.8 2.3
H24 3.933 -0.690 1.060 35.3 -25.5 -26.0

Bond to hydrogen, length, relaxed length, force on H away from its neighbour:
C4–H15 1.120 1.083 -113.9
C4–H16 1.055 1.087 112.4
C6–H17 1.084 1.090 23.2
C6–H18 1.087 1.086 1.1
C8–H19 1.034 1.082 182.5
C9–H20 1.126 1.081 -133.7
C10–H21 1.092 1.081 -26.7
C11–H22 1.043 1.080 130.6
C12–H23 1.089 1.083 -14.8
O14–H24 0.952 0.960 41.7

# N#CCC1=C[C@@H]1Cl

Energy above the relaxed shape: 472.3 kJ/mol

atom x y z Fx Fy Fz
N1 -1.800 2.067 -1.503 -1922.9 1153.5 -2864.0
C2 -1.297 1.758 -0.723 2180.9 -1238.6 2997.3
C3 -0.201 1.247 0.296 -498.9 -248.2 -66.2
C4 0.154 -0.177 0.078 76.7 -531.2 -569.2
C5 0.110 -1.380 -0.795 92.0 531.9 446.6
C6 1.154 -1.235 0.414 -814.9 -18.2 -73.0
Cl7 0.581 -2.070 1.912 48.5 -37.9 50.0
H8 -0.716 1.092 1.254 51.0 131.9 25.7
H9 0.699 1.713 0.251 196.0 228.4 25.4
H10 -0.490 -1.908 -1.564 81.3 28.0 82.0
H11 2.120 -1.317 0.375 510.4 0.6 -54.7

Bond to hydrogen, length, relaxed length, force on H away from its neighbour:
C3–H8 1.099 1.090 -20.1
C3–H9 1.014 1.090 277.7
C5–H10 1.109 1.073 -114.2
C6–H11 0.970 1.082 510.3

# COc1ccc(-c2ccc(F)cc2)s1

Energy above the relaxed shape: 30.5 kJ/mol

atom x y z Fx Fy Fz
C1 2.150 3.433 -2.634 -36.1 -207.8 13.1
O2 2.462 2.272 -1.791 17.8 99.9 -109.6
C3 1.393 1.637 -1.304 10.4 20.5 -1.0
C4 0.065 1.920 -1.404 29.0 109.1 -64.6
C5 -0.709 1.034 -0.671 -28.9 -210.4 119.1
C6 0.006 0.014 -0.041 -17.0 106.4 -39.7
C7 -0.502 -1.072 0.807 216.6 60.5 14.5
C8 0.297 -1.636 1.811 135.7 69.9 40.1
C9 -0.146 -2.666 2.626 105.4 43.2 21.0
C10 -1.404 -3.135 2.413 -65.8 -43.3 -26.1
F11 -1.842 -4.155 3.164 -23.7 -7.7 9.3
C12 -2.208 -2.629 1.407 -113.9 -98.4 48.7
C13 -1.727 -1.608 0.615 -255.5 -15.3 -129.1
S14 1.712 0.263 -0.344 -31.6 -60.7 35.0
H15 3.072 3.793 -2.983 118.5 30.9 -33.9
H16 1.528 3.146 -3.498 10.7 1.7 48.4
H17 1.691 4.160 -2.028 -74.9 89.0 58.4
H18 -0.324 2.767 -1.951 0.9 -8.5 4.3
H19 -1.778 1.069 -0.562 -19.3 18.4 -11.4
H20 1.319 -1.226 2.007 -99.2 -33.9 -28.9
H21 0.494 -3.066 3.412 -26.0 3.6 -23.8
H22 -3.215 -3.085 1.281 89.9 52.2 -5.1
H23 -2.381 -1.247 -0.207 57.0 -19.3 61.4

Bond to hydrogen, length, relaxed length, force on H away from its neighbour:
C1–H15 1.050 1.084 126.0
C1–H16 1.103 1.091 -44.4
C1–H17 1.052 1.090 127.8
C4–H18 1.081 1.077 -9.2
C5–H19 1.075 1.079 18.6
C8–H20 1.118 1.082 -108.1
C9–H21 1.090 1.079 -33.8
C12–H22 1.113 1.079 -102.2
C13–H23 1.111 1.080 -85.3

# CC#CCOP(OC)OC

Energy above the relaxed shape: 54.4 kJ/mol

atom x y z Fx Fy Fz
C1 -3.945 0.017 0.389 62.4 74.5 -55.1
C2 -2.556 0.182 0.880 -225.9 -28.3 -63.2
C3 -1.455 0.304 1.315 67.4 32.2 -56.5
C4 -0.100 0.493 1.708 204.3 -99.3 240.1
O5 0.927 -0.057 0.851 -100.5 5.1 -22.5
P6 1.482 0.953 -0.325 280.2 32.9 248.8
O7 2.621 -0.106 -0.843 -55.1 4.9 -24.5
C8 3.736 -0.430 0.000 -161.5 -177.8 -163.9
O9 0.475 0.901 -1.459 -177.2 -81.9 -220.8
C10 -0.030 -0.346 -1.998 82.6 68.6 -194.2
H11 -4.510 0.963 0.506 27.5 -56.8 8.2
H12 -3.917 -0.193 -0.699 -6.9 -2.9 60.4
H13 -4.444 -0.789 0.908 -15.3 -9.9 4.3
H14 0.030 -0.120 2.672 -3.8 110.2 -108.8
H15 0.170 1.544 1.922 -40.1 -33.7 -5.6
H16 4.447 -0.891 -0.669 33.9 -6.2 11.8
H17 4.077 0.430 0.409 140.7 248.9 127.0
H18 3.437 -1.108 0.779 -13.2 -35.8 24.1
H19 0.773 -0.881 -2.569 -56.5 41.2 83.2
H20 -0.775 -0.045 -2.742 -2.2 -17.9 41.8
H21 -0.437 -0.923 -1.213 -40.7 -68.3 65.6

Bond to hydrogen, length, relaxed length, force on H away from its neighbour:
C1–H11 1.108 1.089 -61.6
C1–H12 1.108 1.088 -58.9
C1–H13 1.081 1.088 16.5
C4–H14 1.150 1.089 -150.4
C4–H15 1.106 1.094 -42.9
C8–H16 1.080 1.085 17.7
C8–H17 1.012 1.092 310.4
C8–H18 1.075 1.089 43.7
C10–H19 1.121 1.087 -102.5
C10–H20 1.095 1.085 -31.8
C10–H21 1.056 1.087 101.8

# CC(C)(C)[C@@H](O)Cl

Energy above the relaxed shape: 16.2 kJ/mol

atom x y z Fx Fy Fz
C1 -0.064 -0.994 -1.330 -9.9 0.4 -4.0
C2 -0.091 -0.170 -0.081 14.6 40.2 180.0
C3 0.410 -1.017 1.134 -148.7 83.6 -38.7
C4 -1.510 0.332 0.228 -28.4 -82.6 -144.5
C5 0.768 1.091 -0.224 0.6 -32.6 -37.2
O6 0.749 1.841 0.925 64.7 145.8 30.5
Cl7 2.482 0.664 -0.606 25.0 -0.1 -20.9
H8 0.934 -1.391 -1.495 -3.7 -0.5 -26.7
H9 -0.415 -0.402 -2.169 16.4 0.7 -32.8
H10 -0.760 -1.810 -1.199 -11.3 -33.5 -6.4
H11 0.405 -0.431 2.042 -2.4 22.9 15.6
H12 -0.251 -1.867 1.297 0.9 -5.1 -16.0
H13 1.391 -1.349 0.970 131.6 -57.8 -26.6
H14 -1.922 0.937 -0.603 29.9 -6.1 44.4
H15 -2.169 -0.533 0.304 -2.0 -7.4 4.6
H16 -1.557 0.852 1.146 1.2 69.1 79.1
H17 0.420 1.670 -1.077 9.1 -0.3 -19.4
H18 1.290 2.666 0.780 -87.7 -136.8 19.1

Bond to hydrogen, length, relaxed length, force on H away from its neighbour:
C1–H8 1.087 1.088 0.8
C1–H9 1.085 1.092 20.4
C1–H10 1.080 1.090 31.8
C3–H11 1.081 1.089 25.5
C3–H12 1.089 1.090 1.0
C3–H13 1.049 1.089 145.6
C4–H14 1.107 1.091 -47.8
C4–H15 1.090 1.089 7.4
C4–H16 1.056 1.088 102.7
C5–H17 1.088 1.091 12.1
O6–H18 0.997 0.959 -163.5

# O=CC=C=CCC(F)F

Energy above the relaxed shape: 170.0 kJ/mol

atom x y z Fx Fy Fz
O1 2.869 -3.214 0.441 217.6 -225.1 138.1
C2 2.177 -2.401 -0.041 -178.8 185.8 -42.7
C3 1.768 -1.177 0.698 -13.9 39.1 -0.2
C4 0.904 -0.324 0.176 -22.0 226.3 -178.7
C5 0.187 0.621 -0.514 -228.7 -794.8 530.6
C6 -1.393 0.400 -0.322 505.4 724.4 -209.9
C7 -1.791 1.737 0.366 -183.1 -48.2 -309.9
F8 -3.128 1.698 0.306 -164.4 23.8 68.7
F9 -1.529 2.876 -0.477 74.6 -186.5 172.9
H10 1.767 -2.570 -1.031 -35.9 35.5 -60.8
H11 2.238 -1.003 1.676 -37.6 -22.8 -35.5
H12 0.677 1.326 -0.964 204.3 395.5 -269.8
H13 -1.554 -0.395 0.205 -96.4 -421.4 313.7
H14 -1.722 0.320 -1.309 -132.7 19.2 -119.5
H15 -1.549 1.856 1.408 91.7 49.2 3.2

Bond to hydrogen, length, relaxed length, force on H away from its neighbour:
C2–H10 1.085 1.103 63.5
C3–H11 1.099 1.083 -51.3
C5–H12 0.969 1.084 516.2
C6–H13 0.967 1.089 533.3
C6–H14 1.043 1.091 153.4
C7–H15 1.076 1.089 29.2